Computed geometry (gas phase, Å, at the energy minimum)

C#C[C@@H](N)C(=O)OCCO, C6H9NO3:

Rotational constants (GHz): 2.672, 0.746, 0.654

19
C#C[C@@H](N)C(=O)OCCO C6H9NO3
N 0.077 -1.791 2.095
H 0.331 -1.900 3.067
O 0.727 0.493 -0.526
C -0.074 -0.040 -2.821
H 1.683 -0.654 1.398
H 0.708 -0.801 -2.729
C 0.419 0.628 2.460
H 0.884 1.741 -2.075
C 0.237 1.561 3.201
C 0.615 -0.542 1.586
H 0.046 0.440 -3.791
H -0.790 1.513 -1.509
O -1.362 -0.605 -2.820
H 0.081 2.385 3.851
C 0.148 1.013 -1.748
H -1.572 -0.833 -1.907
C -0.055 -0.240 0.253
O -1.171 -0.609 -0.024
H -0.933 -1.758 2.040

C#C[C@@H](N)C(=O)OCCc1ccccc1, C12H13NO2:

Rotational constants (GHz): 1.654, 0.236, 0.224

28
C#C[C@@H](N)C(=O)OCCc1ccccc1 C12H13NO2
C 0.089 2.027 -1.336
H 2.253 -1.927 3.791
C -3.258 2.816 -1.759
H 0.869 -1.060 -1.513
H 0.448 -5.022 1.448
C -2.080 2.858 -2.010
C -0.639 2.957 -2.298
O 0.061 0.768 -1.776
H -0.619 -3.314 0.020
C 1.026 -1.275 2.159
C -0.386 -0.607 0.190
H 1.525 0.189 -0.430
C 1.423 -3.586 2.711
C 0.211 -1.652 1.091
C 0.614 -3.973 1.649
C 0.014 -3.009 0.844
H -0.709 4.971 -2.552
H 1.185 -0.222 2.358
H 1.890 -4.333 3.337
C 0.619 -0.213 -0.880
H -4.296 2.781 -1.540
O 0.592 2.392 -0.306
H -0.653 0.280 0.764
H 0.023 4.494 -1.170
C 1.628 -2.234 2.966
H -0.464 2.590 -3.309
N -0.076 4.289 -2.157
H -1.288 -0.984 -0.292